Calculated positions (Å), relaxed molecules. Atoms in the order of the SMILES, hydrogens last

CN(F)C(=O)O

10
CN(F)C(=O)O
C -0.68 0.92 0.85
N -0.59 -0.03 -0.24
F -1.31 -1.17 0.13
C 0.69 -0.36 -0.69
O 1.57 0.46 -0.74
O 0.76 -1.61 -1.13
H -0.33 0.49 1.79
H -0.06 1.77 0.58
H -1.71 1.23 0.95
H 1.65 -1.70 -1.50

CC(=O)C[C@@H](C[Si](C)(C)C)N=O

29
CC(=O)C[C@@H](C[Si](C)(C)C)N=O
C -0.87 3.03 -3.01
C -0.52 1.69 -2.43
O 0.50 1.10 -2.74
C -1.51 1.11 -1.45
C -0.94 -0.06 -0.67
C 0.09 0.33 0.38
Si 0.88 -1.06 1.39
C -0.20 -1.56 2.83
C 2.50 -0.40 2.04
C 1.19 -2.52 0.26
N -1.97 -0.88 0.03
O -3.10 -0.45 -0.03
H -0.21 3.27 -3.84
H -0.77 3.79 -2.23
H -1.91 3.05 -3.34
H -1.86 1.89 -0.77
H -2.39 0.80 -2.02
H -0.48 -0.77 -1.36
H -0.36 1.07 1.06
H 0.90 0.84 -0.14
H 0.30 -2.33 3.43
H -1.15 -1.97 2.49
H -0.40 -0.71 3.48
H 3.17 -0.13 1.23
H 2.34 0.49 2.66
H 3.01 -1.14 2.66
H 1.77 -2.23 -0.61
H 0.25 -2.96 -0.08
H 1.75 -3.30 0.79